## Computed conformers (isolated molecules, atoms numbered as in the SMILES, hydrogens last, ±0.4 kJ/mol)

### O=C(O)c1sncc1OC(F)(F)F

| conformer | shape | ΔE (kJ/mol) |
| --- | --- | --- |
| 1 | O1-C2-O3-H14 0°; O1-C2-C4-S5 1°; C7-C8-O9-C10 -81°; C8-O9-C10-F11 -177° | 0.0 |
| 2 | O1-C2-O3-H14 0°; O1-C2-C4-S5 0°; C7-C8-O9-C10 1°; C8-O9-C10-F11 -61° | 1.6 |
| 3 | O1-C2-O3-H14 0°; O1-C2-C4-S5 -179°; C7-C8-O9-C10 2°; C8-O9-C10-F11 -61° | 1.6 |
| 4 | O1-C2-O3-H14 180°; O1-C2-C4-S5 0°; C7-C8-O9-C10 1°; C8-O9-C10-F11 -61° | 9.8 |
| 5 | O1-C2-O3-H14 171°; O1-C2-C4-S5 149°; C7-C8-O9-C10 1°; C8-O9-C10-F11 180° | 30.4 |

### O=C(O)n1cc(C/C=N/O)nc1[N+](=O)[O-]

| conformer | shape | ΔE (kJ/mol) |
| --- | --- | --- |
| 1 | O1-C2-O3-H16 -180°; O1-C2-N4-C5 0°; C5-C6-C7-C8 -109°; C6-C7-C8-N9 120°; C8-N9-O10-H21 -180°; hydrogen bond O3-H···O14 1.56 Å | 0.0 |
| 2 | O1-C2-O3-H16 4°; O1-C2-N4-C5 17°; C5-C6-C7-C8 -115°; C6-C7-C8-N9 122°; C8-N9-O10-H21 180° | 5.4 |
| 3 | O1-C2-O3-H16 0°; O1-C2-N4-C5 -177°; C5-C6-C7-C8 18°; C6-C7-C8-N9 -111°; C8-N9-O10-H21 179° | 6.5 |
| 4 | O1-C2-O3-H16 1°; O1-C2-N4-C5 -165°; C5-C6-C7-C8 -115°; C6-C7-C8-N9 123°; C8-N9-O10-H21 -180° | 6.6 |

### O=C(O)n1cc(C/C=N\O)nc1[N+](=O)[O-]

| conformer | shape | ΔE (kJ/mol) |
| --- | --- | --- |
| 1 | O1-C2-O3-H16 -180°; O1-C2-N4-C5 0°; C5-C6-C7-C8 -96°; C6-C7-C8-N9 80°; C8-N9-O10-H21 179°; hydrogen bond O3-H···O15 1.56 Å | 0.0 |
| 2 | O1-C2-O3-H16 5°; O1-C2-N4-C5 18°; C5-C6-C7-C8 127°; C6-C7-C8-N9 -167°; C8-N9-O10-H21 180° | 5.6 |
| 3 | O1-C2-O3-H16 -5°; O1-C2-N4-C5 -19°; C5-C6-C7-C8 14°; C6-C7-C8-N9 -82°; C8-N9-O10-H21 -177° | 6.5 |
| 4 | O1-C2-O3-H16 0°; O1-C2-N4-C5 177°; C5-C6-C7-C8 -122°; C6-C7-C8-N9 166°; C8-N9-O10-H21 -179° | 7.4 |